Calculated conformers of O=S(=O)(O)Oc1cccc(CCO)c1 (gas phase, atoms numbered as in the SMILES, hydrogens last, from a machine-learned potential, ±0.4 kJ/mol):

conformer: shape | energy above the lowest (kJ/mol)
1: O1-S2-O4-H15 -15°; O1-S2-O5-C6 49°; S2-O5-C6-C7 -80°; C9-C10-C11-C12 -92°; C10-C11-C12-O13 63° | 0.00
2: O1-S2-O4-H15 -159°; O1-S2-O5-C6 -40°; S2-O5-C6-C7 83°; C9-C10-C11-C12 -96°; C10-C11-C12-O13 62° | 0.27
3: O1-S2-O4-H15 149°; O1-S2-O5-C6 178°; S2-O5-C6-C7 -102°; C9-C10-C11-C12 -85°; C10-C11-C12-O13 -63° | 0.55
4: O1-S2-O4-H15 160°; O1-S2-O5-C6 -61°; S2-O5-C6-C7 -80°; C9-C10-C11-C12 -95°; C10-C11-C12-O13 63° | 3.57
5: O1-S2-O4-H15 29°; O1-S2-O5-C6 -174°; S2-O5-C6-C7 169°; C9-C10-C11-C12 -98°; C10-C11-C12-O13 63° | 3.93